Electron affinities of radicals, calculated (gas phase, 298.15 K, from a machine-learned potential, ±0.6 kcal/mol)

radical: anion; electron affinity (kcal/mol)
CSC1Cc2ccccc2CCC1(Br)CC([O])(CO)P(C)C: CSC1Cc2ccccc2CCC1(Br)CC([O-])(CO)P(C)C; 68.1
CSC1Cc2ccccc2CCC1(Br)CC(O)(C[O])P(C)C: CSC1Cc2ccccc2CCC1(Br)CC(O)(C[O-])P(C)C; 73.7
O=C[CH]OCCl: O=C[CH-]OCCl; 47.3
COC1CCCC([N]NC(F)(F)F)N1: COC1CCCC([N-]NC(F)(F)F)N1; 28.4
COC1CCCC(N[N]C(F)(F)F)N1: COC1CCCC(N[N-]C(F)(F)F)N1; 42.5
COC1CCCC(NNC(F)(F)F)[N]1: COC1CCCC(NNC(F)(F)F)[N-]1; 44.4